One bond to hydrogen stretched or pressed: calculated positions (nm) and forces (kJ/mol/nm, ±9); atoms in the order of the SMILES, hydrogens last

molecule,bond,relaxed length (nm),length (nm),"force on H, away from its neighbour (kJ/mol/nm)",energy above the relaxed shape (kJ/mol)
CS[C@@H](O)[C@@H](O)CCF,O4–H14,0.0965,0.0850,8377,42.1

CS[C@@H](O)[C@@H](O)CCF

{"atoms": ["C", "S", "C", "O", "C", "O", "C", "C", "F", "H", "H", "H", "H", "H", "H", "H", "H", "H", "H", "H"],
 "positions": [[0.1544, -0.2913, -0.0399], [0.1252, -0.1165, -0.0717], [-0.0132, -0.0903, 0.0455], [0.0149, -0.1406, 0.173], [-0.0422, 0.0592, 0.0533], [0.0659, 0.1243, 0.1194], [-0.0735, 0.1232, -0.0809], [-0.1252, 0.264, -0.0649], [-0.2485, 0.2607, -0.0004], [0.1729, -0.3075, 0.0658], [0.242, -0.3197, -0.0977], [0.0691, -0.3505, -0.0725], [-0.0999, -0.1448, 0.0084], [0.0628, -0.0819, 0.2115], [-0.1274, 0.0715, 0.1202], [0.1456, 0.1077, 0.0677], [-0.1479, 0.0634, -0.1339], [0.0164, 0.1255, -0.1429], [-0.1401, 0.3121, -0.1613], [-0.058, 0.3239, -0.0037]],
 "forces": [[-6.0, -20.0, -15.0], [1.0, -2.0, 20.0], [-109.0, -117.0, -107.0], [-4651.0, -5579.0, -3868.0], [48.0, 24.0, 34.0], [-26.0, 5.0, -5.0], [-7.0, -21.0, -5.0], [15.0, 8.0, 13.0], [-11.0, -1.0, 2.0], [4.0, -2.0, -6.0], [-11.0, 7.0, 9.0], [12.0, 7.0, 7.0], [19.0, 24.0, -9.0], [4741.0, 5674.0, 3942.0], [-6.0, 1.0, -2.0], [-2.0, -6.0, 2.0], [1.0, 1.0, -9.0], [-10.0, -2.0, 5.0], [-5.0, -1.0, -6.0], [4.0, 0.0, -4.0]]}